Computed bonds broken and formed (isolated molecules, 298.15 K, bond dissociation enthalpies in kJ/mol, ±2 kJ/mol)

CC(CCN(C)C)S(C)(=O)=O + OO (hydrogen peroxide) -> CN(C)CCC(O)S(C)(=O)=O + CO (methanol): ΔH -219 kJ/mol
  broken: C-C in CC(CCN(C)C)S(C)(=O)=O 376, O-O in OO (hydrogen peroxide) 210
  formed: C-O in CN(C)CCC(O)S(C)(=O)=O 421, C-O in CO (methanol) 384